**Geometry (calculated, isolated molecules, Å, at the energy minimum)**

CC(=O)Oc1cscc1Cl, C6H5ClO2S

15
CC(=O)Oc1cscc1Cl
C -0.552 2.524 -1.651
C 1.230 0.935 -0.980
H -0.389 -1.812 2.625
Cl -2.620 1.426 -0.256
O -0.339 -0.370 0.438
C -0.141 -2.325 1.698
O 1.654 -1.440 0.358
C 0.020 0.638 -0.420
C 0.529 -1.366 0.764
H -1.120 3.327 -2.086
S 1.113 2.325 -1.974
H -1.070 -2.680 1.259
C -1.002 1.556 -0.807
H 2.161 0.416 -0.866
H 0.527 -3.155 1.898

Rotational constants (GHz): 1.333, 0.783, 0.495

CC(=O)Oc1cscc1N(C)C, C8H11NO2S

23
CC(=O)Oc1cscc1N(C)C
H 0.503 -3.203 -2.227
C 0.499 0.812 0.623
C -1.622 1.859 0.964
C -0.165 -2.361 -2.387
C 1.209 1.852 1.163
H -0.398 -2.253 -3.440
H -1.484 2.115 2.024
C 2.699 0.172 0.136
H -0.829 -1.388 1.009
S 2.901 1.662 0.948
C -1.376 -0.502 1.317
H -1.295 2.697 0.353
H 3.537 -0.377 -0.256
H 0.828 2.720 1.673
C 0.465 -1.099 -1.886
C 1.383 -0.142 0.027
N -0.896 0.664 0.582
H -1.079 -2.548 -1.825
H -2.433 -0.646 1.097
H -2.684 1.692 0.791
O 0.579 -0.071 -2.484
H -1.259 -0.373 2.401
O 0.915 -1.282 -0.603

Rotational constants (GHz): 1.052, 0.722, 0.503

CC(=O)Oc1cscc1OC(C)=O, C8H8O4S

21
CC(=O)Oc1cscc1OC(C)=O
C 0.294 2.009 2.163
H -0.360 -2.621 -1.586
C -1.383 -2.506 -1.230
C 0.136 1.309 1.010
H -1.674 -0.834 2.858
O -1.675 -2.414 1.158
S -0.516 1.236 3.454
H 0.847 2.921 2.305
H -1.866 -3.474 -1.173
C 1.567 0.911 -0.785
C 1.917 1.420 -2.148
C -0.655 0.136 1.171
C -1.079 -0.039 2.456
H 1.060 1.285 -2.805
O 2.014 -0.060 -0.247
H 2.766 0.866 -2.531
H 2.138 2.483 -2.106
H -1.908 -1.856 -1.926
C -1.354 -1.886 0.132
O -0.894 -0.608 0.042
O 0.626 1.723 -0.211

Rotational constants (GHz): 0.761, 0.713, 0.397

CC(=O)Oc1cscc1S(C)(=O)=O, C7H8O4S2

21
CC(=O)Oc1cscc1S(C)(=O)=O
H 2.696 1.144 2.029
C 2.373 -0.832 -0.859
O 0.171 -2.609 -1.716
C 2.409 0.549 1.180
H -2.588 0.032 1.906
C 1.124 -0.662 -0.330
H -1.855 1.116 3.088
S -0.281 -1.411 -1.075
O 0.078 0.365 1.679
H -1.653 -0.702 -2.786
O -1.326 -1.461 -0.094
C 1.153 0.135 0.856
S 3.561 -0.029 0.057
C -0.757 -0.277 -2.337
O -0.862 1.688 0.118
H -2.858 1.785 1.766
C -0.952 1.095 1.156
C -2.146 1.018 2.046
H 0.044 -0.219 -3.069
H -0.964 0.689 -1.887
H 2.631 -1.413 -1.728

Rotational constants (GHz): 0.806, 0.649, 0.420